## Conformers (computed, gas phase, atoms numbered as in the SMILES, hydrogens last, from a machine-learned potential, ±0.4 kJ/mol)

### C=C[C@H](CN)CC#CC

conformer: shape | energy above the lowest (kJ/mol)
1: C1-C2-C3-C4 -113°; C2-C3-C4-N5 64°; C3-C4-N5-H16 -51°; C2-C3-C6-C7 -175° | 0.00
2: C1-C2-C3-C4 -109°; C2-C3-C4-N5 66°; C3-C4-N5-H16 -60°; C2-C3-C6-C7 62° | 0.50
3: C1-C2-C3-C4 -112°; C2-C3-C4-N5 -178°; C3-C4-N5-H16 66°; C2-C3-C6-C7 67° | 1.59
4: C1-C2-C3-C4 -111°; C2-C3-C4-N5 64°; C3-C4-N5-H16 63°; C2-C3-C6-C7 -62° | 1.77
5: C1-C2-C3-C4 -111°; C2-C3-C4-N5 65°; C3-C4-N5-H16 -60°; C2-C3-C6-C7 -62° | 2.18

### C=C[C@H](CN)CC(=O)OC

1: C1-C2-C3-C4 -117°; C2-C3-C4-N5 -172°; C3-C4-N5-H17 179°; C2-C3-C6-C7 -161°; C3-C6-C7-O8 32° | 0.00
2: C1-C2-C3-C4 -125°; C2-C3-C4-N5 -69°; C3-C4-N5-H17 -83°; C2-C3-C6-C7 176°; C3-C6-C7-O8 -95° | 0.68
3: C1-C2-C3-C4 -122°; C2-C3-C4-N5 62°; C3-C4-N5-H17 61°; C2-C3-C6-C7 -67°; C3-C6-C7-O8 -49° | 1.38
4: C1-C2-C3-C4 -126°; C2-C3-C4-N5 176°; C3-C4-N5-H17 173°; C2-C3-C6-C7 -70°; C3-C6-C7-O8 -42° | 1.46
5: C1-C2-C3-C4 5°; C2-C3-C4-N5 -176°; C3-C4-N5-H17 179°; C2-C3-C6-C7 -157°; C3-C6-C7-O8 35° | 2.04

### C=C[C@H](CN)CC(C)=O

1: C1-C2-C3-C4 -112°; C2-C3-C4-N5 65°; C3-C4-N5-H16 65°; C2-C3-C6-C7 -166°; C3-C6-C7-C8 -168° | 0.00
2: C1-C2-C3-C4 -130°; C2-C3-C4-N5 176°; C3-C4-N5-H16 -69°; C2-C3-C6-C7 -76°; C3-C6-C7-C8 159° | 0.95
3: C1-C2-C3-C4 -121°; C2-C3-C4-N5 62°; C3-C4-N5-H16 61°; C2-C3-C6-C7 -66°; C3-C6-C7-C8 115° | 2.11
4: C1-C2-C3-C4 -110°; C2-C3-C4-N5 65°; C3-C4-N5-H16 -63°; C2-C3-C6-C7 -57°; C3-C6-C7-C8 -55° | 2.20
5: C1-C2-C3-C4 -109°; C2-C3-C4-N5 63°; C3-C4-N5-H16 -55°; C2-C3-C6-C7 -55°; C3-C6-C7-C8 -58° | 2.80

### C=C[C@H](CN)CC1CCC1

1: C1-C2-C3-C4 -111°; C2-C3-C4-N5 65°; C3-C4-N5-H17 -61°; C2-C3-C6-C7 -64°; C3-C6-C7-C8 -66° | 0.00
2: C1-C2-C3-C4 -108°; C2-C3-C4-N5 64°; C3-C4-N5-H17 -179°; C2-C3-C6-C7 -65°; C3-C6-C7-C8 76° | 2.86
3: C1-C2-C3-C4 -112°; C2-C3-C4-N5 62°; C3-C4-N5-H17 -51°; C2-C3-C6-C7 -170°; C3-C6-C7-C8 169° | 3.65
4: C1-C2-C3-C4 -115°; C2-C3-C4-N5 173°; C3-C4-N5-H17 -56°; C2-C3-C6-C7 -66°; C3-C6-C7-C8 -66° | 4.05
5: C1-C2-C3-C4 -117°; C2-C3-C4-N5 173°; C3-C4-N5-H17 173°; C2-C3-C6-C7 -67°; C3-C6-C7-C8 -171° | 4.05

### C=C[C@H](CN)CCO

1: C1-C2-C3-C4 -118°; C2-C3-C4-N5 164°; C3-C4-N5-H15 -63°; C2-C3-C6-C7 -170°; C3-C6-C7-O8 -76°; hydrogen bond O8-H···N5 1.86 Å | 0.00
2: C1-C2-C3-C4 -110°; C2-C3-C4-N5 -51°; C3-C4-N5-H15 -175°; C2-C3-C6-C7 59°; C3-C6-C7-O8 72°; hydrogen bond O8-H···N5 1.87 Å | 1.79
3: C1-C2-C3-C4 -21°; C2-C3-C4-N5 -60°; C3-C4-N5-H15 -180°; C2-C3-C6-C7 61°; C3-C6-C7-O8 80°; hydrogen bond O8-H···N5 1.86 Å | 2.96
4: C1-C2-C3-C4 15°; C2-C3-C4-N5 153°; C3-C4-N5-H15 -79°; C2-C3-C6-C7 176°; C3-C6-C7-O8 53°; hydrogen bond O8-H···N5 2.00 Å | 6.43
5: C1-C2-C3-C4 -111°; C2-C3-C4-N5 63°; C3-C4-N5-H15 -54°; C2-C3-C6-C7 -64°; C3-C6-C7-O8 179° | 10.53

### C=C[C@H](CN)COC(F)(F)F

1: C1-C2-C3-C4 -129°; C2-C3-C4-N5 -68°; C3-C4-N5-H18 -86°; C2-C3-C6-O7 177°; C3-C6-O7-C8 -175° | 0.00
2: C1-C2-C3-C4 -116°; C2-C3-C4-N5 176°; C3-C4-N5-H18 165°; C2-C3-C6-O7 60°; C3-C6-O7-C8 -179° | 0.46
3: C1-C2-C3-C4 -110°; C2-C3-C4-N5 67°; C3-C4-N5-H18 -179°; C2-C3-C6-O7 63°; C3-C6-O7-C8 -176° | 0.97
4: C1-C2-C3-C4 -116°; C2-C3-C4-N5 64°; C3-C4-N5-H18 67°; C2-C3-C6-O7 -177°; C3-C6-O7-C8 -180° | 1.19
5: C1-C2-C3-C4 114°; C2-C3-C4-N5 -67°; C3-C4-N5-H18 -71°; C2-C3-C6-O7 -178°; C3-C6-O7-C8 -175° | 2.24